Electron affinities of radicals (calculated, gas phase, 298.15 K, ±2 kJ/mol)

| radical | anion | electron affinity (kJ/mol) |
| --- | --- | --- |
| C=CC[N]C(=O)OCF | C=CC[N-]C(=O)OCF | 301.0 |
| [O]C(=O)c1cc2ccc(Br)cc2o1 | O=C([O-])c1cc2ccc(Br)cc2o1 | 390.6 |